Geometry (computed, gas phase, Å, at the energy minimum):

**CC(=O)C/C(=N\O)OC(F)(F)F, C5H6F3NO3**

18
CC(=O)C/C(=N\O)OC(F)(F)F C5H6F3NO3
C 0.216 -0.468 -2.076
C 1.259 0.416 -1.453
O 1.975 1.145 -2.094
C 1.426 0.337 0.067
C 0.158 0.058 0.790
N -0.279 -1.040 1.251
O 0.624 -2.081 0.993
O -0.611 1.193 0.910
C -1.877 1.120 1.416
F -2.369 2.343 1.355
F -2.655 0.318 0.703
F -1.898 0.721 2.676
H 0.314 -0.441 -3.157
H -0.776 -0.116 -1.791
H 0.314 -1.487 -1.703
H 2.126 -0.472 0.275
H 1.851 1.277 0.408
H 0.200 -2.823 1.430

Rotational constants (GHz): 1.389, 0.615, 0.515

**CC(=O)C/C(=N\O)S(C)(=O)=O, C5H9NO4S**

20
CC(=O)C/C(=N\O)S(C)(=O)=O C5H9NO4S
C -1.222 2.059 -1.707
C -0.983 1.030 -0.642
O -1.178 1.239 0.533
C -0.472 -0.321 -1.126
C 0.174 -1.070 -0.012
N -0.266 -2.071 0.638
O -1.507 -2.491 0.180
S 1.757 -0.462 0.566
C 1.425 0.003 2.230
O 2.706 -1.530 0.560
O 1.995 0.723 -0.209
H -1.791 1.632 -2.532
H -0.255 2.371 -2.102
H -1.741 2.915 -1.290
H 0.241 -0.165 -1.935
H -1.316 -0.892 -1.514
H -1.691 -3.247 0.745
H 0.615 0.726 2.226
H 2.348 0.442 2.603
H 1.164 -0.891 2.789

Rotational constants (GHz): 1.239, 0.858, 0.641

**CC(=O)C/C(=N\O)[S@@](C)=O, C5H9NO3S**

19
CC(=O)C/C(=N\O)[S@@](C)=O C5H9NO3S
C 0.551 1.903 1.870
C 0.720 0.751 0.926
O 1.117 -0.338 1.275
C 0.381 1.020 -0.535
C -0.174 -0.202 -1.185
N 0.298 -0.898 -2.136
O 1.531 -0.418 -2.588
S -1.795 -0.729 -0.565
C -1.247 -2.276 0.165
O -2.087 0.215 0.545
H 0.989 1.665 2.834
H -0.518 2.084 1.981
H 1.002 2.806 1.459
H -0.343 1.831 -0.599
H 1.294 1.320 -1.050
H 1.750 -1.043 -3.283
H -2.128 -2.730 0.612
H -0.486 -2.060 0.910
H -0.855 -2.900 -0.635

Rotational constants (GHz): 1.270, 1.104, 0.758

**CC(=O)C/C(=N\O)[Si](C)(C)C, C7H15NO2Si**

26
CC(=O)C/C(=N\O)[Si](C)(C)C C7H15NO2Si
C 2.246 0.934 -2.126
C 2.057 0.630 -0.667
O 2.674 -0.241 -0.095
C 1.006 1.449 0.067
C -0.341 0.790 -0.141
N -1.203 1.194 -1.001
O -0.763 2.316 -1.741
Si -0.862 -0.767 0.811
C -0.099 -0.664 2.509
C -0.206 -2.256 -0.098
C -2.720 -0.803 0.896
H 2.900 0.197 -2.580
H 2.683 1.929 -2.227
H 1.281 0.965 -2.629
H 0.983 2.470 -0.305
H 1.257 1.433 1.126
H -1.536 2.510 -2.277
H 0.990 -0.662 2.443
H -0.395 -1.524 3.110
H -0.414 0.236 3.039
H 0.883 -2.240 -0.142
H -0.512 -3.174 0.407
H -0.592 -2.290 -1.118
H -3.105 0.065 1.432
H -3.061 -1.702 1.412
H -3.151 -0.796 -0.104

Rotational constants (GHz): 1.161, 0.748, 0.567

**CC(=O)C/C(=N\O)c1ccc(Cl)cc1, C10H10ClNO2**

24
CC(=O)C/C(=N\O)c1ccc(Cl)cc1 C10H10ClNO2
C -1.927 -0.651 -2.423
C -0.936 -1.491 -1.667
O -0.063 -2.122 -2.218
C -1.076 -1.524 -0.147
C -0.883 -0.168 0.474
N -1.850 0.618 0.787
O -3.100 0.066 0.482
C 0.483 0.330 0.742
C 1.590 -0.306 0.177
C 2.877 0.166 0.411
C 3.055 1.277 1.218
Cl 4.653 1.868 1.518
C 1.967 1.926 1.795
C 0.689 1.451 1.555
H -1.854 0.387 -2.098
H -1.732 -0.727 -3.487
H -2.940 -0.980 -2.193
H -2.076 -1.877 0.098
H -0.339 -2.224 0.238
H -3.700 0.738 0.814
H 1.463 -1.167 -0.465
H 3.732 -0.323 -0.032
H 2.129 2.788 2.425
H -0.162 1.944 1.999

Rotational constants (GHz): 1.227, 0.303, 0.255

**CC(=O)C/C(=N\O)c1ccc([N+](=O)[O-])cc1, C10H10N2O4**

26
CC(=O)C/C(=N\O)c1ccc([N+](=O)[O-])cc1 C10H10N2O4
C 2.739 -2.171 -0.981
C 1.930 -1.946 0.264
O 1.288 -2.826 0.791
C 1.947 -0.537 0.855
C 1.218 0.450 -0.017
N 1.793 1.197 -0.889
O 3.172 0.988 -0.937
C -0.249 0.602 0.103
C -0.889 1.735 -0.415
C -2.261 1.880 -0.308
C -2.988 0.879 0.323
N -4.443 1.030 0.444
O -4.951 2.026 -0.049
O -5.057 0.150 1.030
C -2.387 -0.252 0.845
C -1.009 -0.386 0.735
H 2.632 -3.201 -1.305
H 3.786 -1.940 -0.785
H 2.412 -1.488 -1.765
H 2.980 -0.210 0.954
H 1.480 -0.582 1.836
H 3.453 1.635 -1.589
H -0.299 2.501 -0.895
H -2.771 2.747 -0.696
H -2.991 -1.007 1.323
H -0.536 -1.275 1.129

Rotational constants (GHz): 1.145, 0.261, 0.221